**Bonds broken and formed (computed, isolated molecules, 298.15 K, bond dissociation enthalpies in kJ/mol, machine-learned potential, ±1.9 kJ/mol)**

NCCCN + O -> NCCCO + N; broken C-N in NCCCN 359, O-H in O 496; formed C-O in NCCCO 406, N-H in N 449; ΔH 855 - 855 = 0 kJ/mol

NCCCO + [H][H] -> CCN + CO; broken C-C in NCCCO 374, H-H in [H][H] 435; formed C-H in CCN 426, C-H in CO 402; ΔH 809 - 828 = -19 kJ/mol

NCCC[N+](=O)[O-] + CCl -> CC(N)CC[N+](=O)[O-] + Cl; broken C-H in NCCC[N+](=O)[O-] 387, C-Cl in CCl 350; formed C-C in CC(N)CC[N+](=O)[O-] 351, H-Cl in Cl 431; ΔH 737 - 782 = -45 kJ/mol

NCCCc1cccs1 + Cl -> ClCc1cccs1 + CCN; broken C-C in NCCCc1cccs1 317, Cl-H in Cl 431; formed C-Cl in ClCc1cccs1 286, C-H in CCN 426; ΔH 748 - 712 = 36 kJ/mol